**Electron affinities of radicals, computed (isolated molecules, 298.15 K, ±2 kJ/mol)**

| radical | anion | electron affinity (kJ/mol) |
| --- | --- | --- |
| C=CC1C[C](O)C(=O)O1 | C=CC1C[C-](O)C(=O)O1 | 130 |
| CC(C)C1CCCC([O])O1 | CC(C)C1CCCC([O-])O1 | 233 |
| C=CC1CC([O])C(=O)O1 | C=CC1CC([O-])C(=O)O1 | 261 |
| CCCc1cccc(C([O])=O)c1 | CCCc1cccc(C(=O)[O-])c1 | 346 |
| CP(C)(=O)c1ccc(C([O])=O)cc1 | CP(C)(=O)c1ccc(C(=O)[O-])cc1 | 373 |